Computed positions (Å), a molecule relaxed and distorted. Atoms in the order of the SMILES, hydrogens last

**CP(C)C(=O)CCC(=O)c1cccs1**

Relaxed:
| atom | x (Å) | y (Å) | z (Å) |
| --- | --- | --- | --- |
| C1 | -1.494 | 2.425 | -1.913 |
| P2 | -2.696 | 2.070 | -0.567 |
| C3 | -2.211 | 3.324 | 0.673 |
| C4 | -1.883 | 0.602 | 0.219 |
| O5 | -1.655 | 0.571 | 1.411 |
| C6 | -1.635 | -0.619 | -0.651 |
| C7 | -0.514 | -1.474 | -0.096 |
| C8 | 0.810 | -0.743 | -0.161 |
| O9 | 0.896 | 0.382 | -0.621 |
| C10 | 1.998 | -1.443 | 0.342 |
| C11 | 2.101 | -2.702 | 0.883 |
| C12 | 3.428 | -3.031 | 1.246 |
| C13 | 4.300 | -2.009 | 0.972 |
| S14 | 3.525 | -0.659 | 0.279 |
| H15 | -1.630 | 1.725 | -2.735 |
| H16 | -1.711 | 3.423 | -2.293 |
| H17 | -0.462 | 2.380 | -1.569 |
| H18 | -2.503 | 4.309 | 0.309 |
| H19 | -2.739 | 3.126 | 1.603 |
| H20 | -1.140 | 3.302 | 0.864 |
| H21 | -1.424 | -0.311 | -1.673 |
| H22 | -2.569 | -1.186 | -0.668 |
| H23 | -0.423 | -2.411 | -0.649 |
| H24 | -0.711 | -1.728 | 0.947 |
| H25 | 1.257 | -3.362 | 1.015 |
| H26 | 3.726 | -3.969 | 1.687 |
| H27 | 5.363 | -1.990 | 1.146 |

0.272 eV higher:
| atom | x (Å) | y (Å) | z (Å) |
| --- | --- | --- | --- |
| C1 | -1.494 | 2.425 | -1.913 |
| P2 | -2.696 | 2.070 | -0.567 |
| C3 | -2.211 | 3.324 | 0.673 |
| C4 | -1.883 | 0.602 | 0.219 |
| O5 | -1.655 | 0.571 | 1.411 |
| C6 | -1.635 | -0.619 | -0.651 |
| C7 | -0.493 | -1.449 | -0.200 |
| C8 | 0.810 | -0.743 | -0.161 |
| O9 | 0.896 | 0.382 | -0.621 |
| C10 | 1.998 | -1.443 | 0.342 |
| C11 | 2.101 | -2.702 | 0.883 |
| C12 | 3.428 | -3.031 | 1.246 |
| C13 | 4.300 | -2.009 | 0.972 |
| S14 | 3.525 | -0.659 | 0.279 |
| H15 | -1.630 | 1.725 | -2.735 |
| H16 | -1.711 | 3.423 | -2.293 |
| H17 | -0.462 | 2.380 | -1.569 |
| H18 | -2.503 | 4.309 | 0.309 |
| H19 | -2.739 | 3.126 | 1.603 |
| H20 | -1.140 | 3.302 | 0.864 |
| H21 | -1.424 | -0.311 | -1.673 |
| H22 | -2.569 | -1.186 | -0.668 |
| H23 | -0.423 | -2.411 | -0.649 |
| H24 | -0.711 | -1.728 | 0.947 |
| H25 | 1.257 | -3.362 | 1.015 |
| H26 | 3.726 | -3.969 | 1.687 |
| H27 | 5.363 | -1.990 | 1.146 |